Calculated bond strengths (isolated molecules, 298.15 K, ±0.6 kcal/mol)

N#CCOC(=O)c1cccc(C(F)(F)F)c1:

| bond | radicals formed | bond dissociation enthalpy (kcal/mol) |
| --- | --- | --- |
| C-O | [CH2]C#N + [O]C(=O)c1cccc(C(F)(F)F)c1 | 77.1 |
| C-H | N#C[CH]OC(=O)c1cccc(C(F)(F)F)c1 + hydrogen atom, [H] | 90.6 |
| C-O | N#CC[O] + O=[C]c1cccc(C(F)(F)F)c1 | 100.8 |
| C-C | N#CCO[C]=O + FC(F)(F)c1c[c]ccc1 | 109.3 |
| C-C | N#CCOC(=O)c1c[c]ccc1 + F[C](F)F | 109.8 |
| C-C | [C]#N + [CH2]OC(=O)c1cccc(C(F)(F)F)c1 | 113.7 |
| C-H | N#CCOC(=O)c1c[c]cc(C(F)(F)F)c1 + hydrogen atom, [H] | 113.9 |
| C-H | N#CCOC(=O)c1[c]ccc(C(F)(F)F)c1 + hydrogen atom, [H] | 114.4 |
| C-H | N#CCOC(=O)c1cc[c]c(C(F)(F)F)c1 + hydrogen atom, [H] | 114.4 |
| C-H | N#CCOC(=O)c1[c]c(C(F)(F)F)ccc1 + hydrogen atom, [H] | 115.4 |
| C-F | N#CCOC(=O)c1cccc([C](F)F)c1 + fluorine atom, [F] | 119.0 |

C=Cc1c(OC)cccc1-c1ccccc1:

| bond | radicals formed | bond dissociation enthalpy (kcal/mol) |
| --- | --- | --- |
| C-O | C=Cc1c([O])cccc1-c1ccccc1 + methyl radical, [CH3] | 61.6 |
| C-H | [CH2]Oc1cccc(-c2ccccc2)c1C=C + hydrogen atom, [H] | 97.6 |
| C-O | C=Cc1[c]cccc1-c1ccccc1 + methoxy radical, C[O] | 99.1 |
| C-H | C=[C]c1c(OC)cccc1-c1ccccc1 + hydrogen atom, [H] | 100.3 |
| C-H | [CH]=Cc1c(OC)cccc1-c1ccccc1 + hydrogen atom, [H] | 110.6 |
| C-C | vinyl radical, [CH]=C + COc1[c]c(-c2ccccc2)ccc1 | 112.0 |
| C-H | C=Cc1c(OC)[c]ccc1-c1ccccc1 + hydrogen atom, [H] | 112.1 |
| C-H | C=Cc1c(OC)cccc1-c1c[c]ccc1 + hydrogen atom, [H] | 112.5 |
| C-H | C=Cc1c(OC)c[c]cc1-c1ccccc1 + hydrogen atom, [H] | 112.6 |
| C-H | C=Cc1c(OC)cccc1-c1cc[c]cc1 + hydrogen atom, [H] | 112.8 |
| C-H | C=Cc1c(OC)cccc1-c1[c]cccc1 + hydrogen atom, [H] | 112.9 |
| C-H | C=Cc1c(-c2ccccc2)[c]ccc1OC + hydrogen atom, [H] | 113.7 |
| C-C | C=Cc1[c]cccc1OC + phenyl radical, [c]1ccccc1 | 114.4 |